# Geometry (calculated, isolated molecules, Å, at the energy minimum)

50
C19H27NO2S
H 2.1893 0.3953 -5.4068
C 1.4864 2.2430 -1.8504
C -1.5521 -1.6590 0.7325
C 1.1207 1.5946 -3.0297
H -2.1863 -0.1575 2.0780
C 1.0128 3.5384 -1.6401
C -0.8353 -2.8059 -1.2068
H -0.8048 4.0059 -4.4792
H -0.8054 0.5591 -2.1031
H 1.2852 4.0603 -0.7323
H -1.2944 -2.0581 5.6351
H 3.3813 1.4486 -1.2172
C 0.3021 2.2288 -3.9650
H 0.8095 -0.1729 1.4824
C -0.1653 0.3106 1.5656
C -0.4265 -0.3026 6.5398
C -1.4656 -1.4796 -1.6062
H -2.3763 -2.3167 1.0377
C -0.5213 -1.3102 5.4206
C -0.4996 -0.4866 -2.2004
O -0.8395 -0.6254 4.2275
C -0.4004 -2.5186 0.2263
C 0.1921 4.1643 -2.5755
C -0.1734 3.5178 -3.7507
H -0.3768 0.8289 0.6313
H -0.0165 -3.0710 -1.8697
H -1.7024 -2.2581 3.3130
S -0.0627 1.2189 -5.3574
H 1.0173 -0.9339 -5.2174
C -0.9283 -1.5010 3.1265
H -1.5875 -3.5944 -1.2251
H -1.3737 0.2187 6.6610
H 0.5329 -1.9541 0.2274
H 0.3465 0.4320 6.3233
N 0.5763 -0.8519 -2.7632
H 2.4047 2.1293 0.0855
H 0.0270 -2.0289 2.9947
C -1.2584 -0.7006 1.8807
O -1.9902 -0.9049 -0.4042
H 0.4283 -1.8450 5.2975
H -0.2633 -3.4191 0.8219
H 1.9892 0.5616 -0.6082
H -0.0992 1.0442 2.3659
C 1.2779 0.0741 -4.9056
C 2.3633 1.5587 -0.8401
H 2.4619 -0.1019 -3.1178
H -0.1626 5.1681 -2.3876
H -0.1808 -0.8010 7.4764
H -2.2949 -1.6074 -2.3068
C 1.4389 0.1654 -3.3841
SMILES: CCOC[C@@H](C)[C@@H]1CC[C@H](/C=N/[C@H]2CSc3cccc(C)c32)O1